Geometry (computed, isolated molecules, Å, at the energy minimum):

26
C12H12O2
C 0.4123 1.4299 -1.4919
H 2.1617 -1.3279 -0.4316
C 0.2189 -1.2892 1.4614
H 1.6210 1.0593 0.2243
C -0.8882 -1.6106 2.2537
H 3.4832 -0.6669 3.0913
H -0.7543 4.4004 -1.1316
H 2.4378 0.9095 -1.3215
C -2.1226 -1.8493 1.6691
O -0.2515 0.9975 -2.4010
H -0.7650 -1.6703 3.3255
H -0.4900 3.5909 -2.7020
H -3.2163 -1.9551 -0.1759
C -1.1596 -1.4504 -0.5029
C 1.4828 -1.0477 2.0895
H -2.9728 -2.0977 2.2878
C 0.0898 -1.2076 0.0640
H -1.2657 -1.3741 -1.5761
O 0.2689 2.6701 -1.0017
H -1.7031 2.9551 -1.5802
C 2.5486 -0.8431 2.6198
H 1.0844 -1.1541 -1.8190
C 1.5120 0.6786 -0.7893
C -2.2576 -1.7694 0.2874
C -0.7389 3.4508 -1.6533
C 1.2642 -0.8289 -0.7958
SMILES: C#Cc1ccccc1CCC(=O)OC

26
C10H15Cl
C 2.2944 1.7686 -1.4218
C -1.3555 1.0057 0.1986
C 0.4768 0.2179 -2.1009
H 0.9802 -2.0620 1.6533
C -1.0123 2.2260 0.6082
H 3.3084 1.9616 -1.1036
C 1.8709 0.5326 -1.6775
H -1.1851 -1.0368 -1.6139
C -0.2250 -0.7607 -1.1729
H -0.2449 -0.3152 2.9703
H -0.0194 2.4274 0.9897
C -0.8121 -1.1623 2.6121
Cl 0.5328 -0.5046 -3.7563
H 0.5138 0.1224 0.6449
H -0.0994 1.1342 -2.2039
C -0.0776 -2.2108 1.8182
H 2.5389 -0.3156 -1.5746
H -1.9639 -1.6780 0.8034
C -0.4505 -0.1900 0.2317
H -1.6076 -1.4854 3.2652
H -1.7104 3.0501 0.5751
H 1.6319 2.6176 -1.5291
C -1.0185 -1.2634 1.1321
H -2.3587 0.8341 -0.1825
H -0.3784 -3.2404 1.9363
H 0.3711 -1.6730 -1.1020
SMILES: C=C[C@@H](Cl)C[C@@H](C=C)C1CC1

23
C9H12O2
H 2.3458 2.3369 -2.7438
H -1.2618 -2.4322 1.2639
H -2.7727 -0.0061 3.8832
C -0.5563 0.5035 -0.3908
H -3.3608 -1.4072 2.9419
H -0.1466 -1.5597 -0.7585
H -3.4522 0.2066 2.2500
H 0.1683 2.1785 -1.5525
C -1.4960 -0.5915 2.2734
C 1.6298 0.6517 -1.5804
H -2.3737 -1.3293 0.4625
C 0.4471 1.1832 -1.2280
C 3.7825 0.8018 -2.7386
H 1.8990 -0.3427 -1.2422
C -1.4197 -1.3873 0.9838
O -0.4991 -0.1192 2.7741
H 4.0559 -0.1895 -2.4020
H 0.6482 -0.9020 0.6660
O -1.5958 1.0729 -0.1067
C 2.6045 1.3417 -2.4024
C -0.2857 -0.9038 0.1030
H 4.4949 1.3358 -3.3489
C -2.8558 -0.4421 2.8929
SMILES: C=C/C=C/C(=O)CCC(C)=O

23
C9H12O2
H 3.3519 0.3899 -1.7920
C -1.7586 0.3218 1.9695
C 1.4311 0.5978 -2.7375
C -1.0480 -1.0177 1.9090
H 0.9478 -1.8033 1.5928
H 2.6890 -0.3355 0.3455
H -3.3714 0.0949 0.6222
C 0.4027 -0.8601 1.5083
O -0.4602 -0.1798 -0.6036
H -3.7254 -0.4822 2.2444
H 0.9049 -0.1437 2.1609
C -3.2331 0.3116 1.6821
C 1.9141 -0.1409 -0.3855
H 3.0232 1.1054 -4.0321
C 0.5298 -0.3646 0.0825
H 0.3645 0.5019 -2.6069
H -3.6720 1.2745 1.9224
H 1.3246 1.2504 -4.7460
O -1.1591 1.3355 2.2528
H -1.5744 -1.6768 1.2201
H -1.1222 -1.4611 2.9055
C 2.2876 0.2761 -1.6117
C 1.9529 1.0061 -3.9027
SMILES: C=C/C=C\C(=O)CCC(C)=O

28
C9H10N4O4S
H -0.8605 -4.1404 -2.3519
O -0.5822 -2.5279 0.9562
C -0.4692 0.2155 2.2024
N 0.2191 2.2229 -1.3518
O -1.8338 1.5897 -0.3955
O -2.7324 -0.4073 -0.6654
H 2.1763 0.0297 0.1456
C -0.3706 -0.3910 -0.1754
N -0.6833 3.3715 0.4525
H -0.0377 -4.3838 -0.7840
H -1.5037 0.5197 2.0464
H -1.7851 -4.0777 -0.8245
C 2.2912 3.3211 -1.9347
O -0.5924 -2.4477 -1.2907
H 0.2315 -0.1991 -1.0671
S 0.6918 4.1977 0.1446
C -0.5376 -1.9075 -0.0727
C -1.7413 0.2132 -0.4513
H 2.1146 0.5057 1.8472
C 1.6517 -0.1237 1.0892
H -0.0132 0.9333 2.8827
C -0.8350 -3.8617 -1.3055
C -0.7411 2.3792 -0.4006
H 1.7661 -1.1706 1.3927
N 0.2604 0.2679 0.9390
H -0.4602 -0.7756 2.6590
N 3.2692 3.4816 -2.5327
C 1.1075 3.1652 -1.1539
SMILES: COC(=O)[C@@H](C(=O)Oc1nsc(C#N)n1)N(C)C

29
C12H14O2S
C 1.3398 0.0501 -0.2047
H -1.1802 -2.6544 1.8993
H -1.0454 2.9543 -3.1153
H 0.2079 0.6539 -2.7898
H 0.4145 -0.0312 1.7434
S 0.2571 2.6153 0.2193
O -1.8813 -1.8535 -1.5964
C -1.6351 -1.7479 1.5143
C -0.8269 -2.0044 -0.7726
H 3.3135 0.9656 -0.4709
C -0.8864 -1.0575 0.4055
H 2.6699 -0.2666 2.2628
H 4.2217 0.5688 1.7242
C 0.6103 1.2422 -0.7610
H -1.0070 4.3721 -0.9057
C -0.5764 3.3972 -1.0583
H -3.2699 -1.8210 2.8359
H -1.4458 -0.1739 0.0979
H -1.7892 -2.5302 -2.2794
C -0.5796 2.6416 -2.1940
C 0.5187 -0.6723 0.8656
C 0.1015 1.4040 -2.0195
H 1.0496 -1.5744 1.1729
C 2.7134 0.4495 0.2704
H 1.4769 -0.6364 -1.0463
H -3.2463 -0.3999 1.6522
C 3.2221 0.2381 1.4831
C -2.7776 -1.2996 2.0281
O 0.0300 -2.8296 -0.9609
SMILES: C=C[C@@H](C[C@H](C=C)c1cccs1)C(=O)O